Geometry and vibrations of CC(=O)Oc1cccc(OCBr)c1, C9H9BrO3 (computed, isolated molecules, Å, at the energy minimum)

22
CC(=O)Oc1cccc(OCBr)c1
O 2.4145 -0.0981 -0.4272
C -1.6518 -0.1588 -0.8393
H -0.4327 1.0915 -2.7308
H 3.1475 1.4853 2.1540
Br -1.5033 3.1414 -1.8013
H -1.9557 1.5002 -3.6015
C 0.0277 -0.4469 0.8210
H -2.4320 -2.7072 1.2335
C -2.3748 -1.2182 -0.2971
O -2.2175 0.4292 -1.9446
C -0.4487 0.2509 -0.2828
C -1.4815 1.3605 -2.6401
C 2.3306 0.1143 0.7490
C -0.6611 -1.5075 1.3778
H 3.6159 -0.1872 2.4123
H 4.3366 0.7253 1.0636
H -0.2574 -2.0112 2.2429
C -1.8753 -1.8847 0.8089
H 0.1076 1.0899 -0.6653
C 3.4384 0.5672 1.6488
O 1.1846 -0.0360 1.4730
H -3.3115 -1.5000 -0.7546

Frequencies (harmonic, cm-1): 28, 43, 48, 74, 97, 99, 195, 239, 270, 317, 328, 408, 463, 484, 535, 562, 586, 609, 618, 680, 695, 749, 795, 857, 892, 917, 950, 985, 986, 1019, 1036, 1071, 1095, 1118, 1168, 1189, 1249, 1273, 1282, 1316, 1335, 1362, 1410, 1479, 1480, 1487, 1507, 1530, 1648, 1659, 1822, 3068, 3098, 3143, 3185, 3198, 3202, 3214, 3220, 3244
Zero-point energy: 434.4 kJ/mol
Entropy at 298.15 K (vibrations below 60 cm^-1 counted as 60): 481.5 J/(mol K)
Rotational constants (GHz): 0.764, 0.362, 0.269